# Geometry, calculated (gas phase, Å, at the energy minimum)

## COC/C(O)=C\C1CC1, C7H12O2

21
C7H12O2
H 1.38 2.19 2.67
C -2.24 -0.49 -1.65
H 1.58 -1.08 2.25
H -0.93 1.13 -2.42
H 0.09 1.13 2.06
H -1.01 -2.26 0.28
H 1.20 0.67 -0.54
H 2.52 -0.44 -0.14
O 0.91 -1.63 1.82
C -1.21 0.59 -1.53
C -0.81 -0.85 -1.41
H -2.67 -0.68 -2.62
H 0.77 2.40 1.02
O 2.02 0.78 1.37
H -2.92 -0.62 -0.82
C 0.62 -1.03 0.63
C 1.61 0.03 0.24
C 1.00 1.67 1.80
C -0.42 -1.43 -0.10
H -0.29 -1.26 -2.28
H -1.21 1.18 -0.62

Rotational constants (GHz): 2.634, 1.027, 0.846

## COC/C(O)=C/CCO, C6H12O3

21
C6H12O3
H -0.73 1.77 -1.08
C -1.38 -0.40 -1.53
O 0.14 1.37 -0.93
O -2.41 0.42 -1.00
H 0.67 -1.88 -0.54
H -1.57 -1.46 -1.33
H -2.96 -0.89 0.51
C -0.06 0.01 -0.96
C 2.09 -0.03 1.55
H 3.07 0.31 1.90
H 2.51 0.55 -0.47
H -1.76 0.34 0.98
C 0.89 -0.82 -0.51
H -1.40 -0.23 -2.61
H 1.83 -0.93 2.10
H -3.45 0.81 0.69
C 2.19 -0.35 0.06
H 2.96 -1.10 -0.09
H 0.92 1.43 1.04
O 1.10 0.93 1.84
C -2.65 0.15 0.37

Rotational constants (GHz): 2.699, 0.979, 0.868

## COC/C(O)=C\CCO, C6H12O3

21
C6H12O3
H -0.55 2.20 0.91
O -0.61 0.39 -2.11
H 0.00 -1.60 2.05
C 2.15 -1.34 -0.38
O 1.34 0.86 1.89
H -1.65 2.13 -1.65
H 2.25 -0.26 -0.54
C -0.67 1.14 0.73
H -0.30 -1.53 0.30
H 1.49 -1.76 -1.13
H -2.77 1.19 0.34
C -1.73 1.04 -1.53
H -2.04 -0.38 0.04
H 1.99 0.15 1.99
H 3.13 -1.80 -0.45
C -1.87 0.70 -0.05
H 0.15 0.62 -1.56
O 1.67 -1.62 0.93
C 0.34 -1.17 1.11
H -2.60 0.70 -2.08
C 0.29 0.33 1.20

Rotational constants (GHz): 2.250, 1.075, 0.862